## Conformers (calculated, gas phase, atoms numbered as in the SMILES, hydrogens last, from a machine-learned potential, ±0.1 kcal/mol)

### O=C(CCF)/N=C\c1ccncc1

conformer  shape                                                                  relative energy (kcal/mol)
1          O1-C2-C3-C4 23°; C2-C3-C4-F5 71°; O1-C2-N6-C7 -89°; N6-C7-C8-C9 -176°  0.00
2          O1-C2-C3-C4 -20°; C2-C3-C4-F5 -71°; O1-C2-N6-C7 95°; N6-C7-C8-C9 168°  0.02
3          O1-C2-C3-C4 -2°; C2-C3-C4-F5 -180°; O1-C2-N6-C7 97°; N6-C7-C8-C9 154°  0.85
4          O1-C2-C3-C4 21°; C2-C3-C4-F5 74°; O1-C2-N6-C7 93°; N6-C7-C8-C9 154°    1.37

### O=C(CCO)/N=C/CCO

conformer  shape                                                                                                                                                  relative energy (kcal/mol)
1          O1-C2-C3-C4 -1°; C2-C3-C4-O5 -62°; C3-C4-O5-H15 69°; O1-C2-N6-C7 48°; N6-C7-C8-C9 7°; hydrogen bond O5-H···O1 2.21 Å; hydrogen bond O10-H···N6 2.19 Å  0.00
2          O1-C2-C3-C4 30°; C2-C3-C4-O5 70°; C3-C4-O5-H15 -161°; O1-C2-N6-C7 -50°; N6-C7-C8-C9 -7°; hydrogen bond O10-H···N6 2.17 Å                               2.19
3          O1-C2-C3-C4 3°; C2-C3-C4-O5 -62°; C3-C4-O5-H15 67°; O1-C2-N6-C7 57°; N6-C7-C8-C9 -116°; hydrogen bond O5-H···O1 2.17 Å                                 2.48
4          O1-C2-C3-C4 119°; C2-C3-C4-O5 72°; C3-C4-O5-H15 -50°; O1-C2-N6-C7 41°; N6-C7-C8-C9 0°; hydrogen bond O5-H···N6 2.03 Å                                  2.94
5          O1-C2-C3-C4 1°; C2-C3-C4-O5 -62°; C3-C4-O5-H15 67°; O1-C2-N6-C7 58°; N6-C7-C8-C9 -120°; hydrogen bond O5-H···O1 2.18 Å                                 3.04